Calculated positions (Å), relaxed molecules. Atoms in the order of the SMILES, hydrogens last

atom x y z
O1 -1.367 0.393 1.117
C2 -0.854 0.346 0.018
C3 -1.663 0.685 -1.219
C4 -3.025 0.044 -1.158
F5 -3.769 0.446 -2.219
F6 -2.886 -1.307 -1.256
C7 0.594 -0.022 -0.185
C8 1.325 -0.290 1.123
O9 1.315 0.864 1.961
Si10 3.138 -0.741 0.856
H11 -1.790 1.768 -1.251
H12 -1.165 0.368 -2.132
H13 -3.569 0.261 -0.244
H14 1.068 0.795 -0.739
H15 0.619 -0.896 -0.844
H16 0.825 -1.125 1.627
H17 0.401 0.996 2.231
H18 3.199 -1.918 -0.037
H19 3.778 -1.059 2.142
H20 3.825 0.392 0.207

Bonds of each atom but hydrogen, with their lengths:
O1: C2 1.214
C2: O1 1.214, C3 1.516, C7 1.508
C3: C2 1.516, C4 1.507, H11 1.091, H12 1.087
C4: C3 1.507, F5 1.357, F6 1.362, H13 1.086
F5: C4 1.357
F6: C4 1.362
C7: C2 1.508, C8 1.522, H14 1.095, H15 1.095
C8: C7 1.522, O9 1.426, Si10 1.887, H16 1.096
O9: C8 1.426, H17 0.962
Si10: C8 1.887, H18 1.479, H19 1.471, H20 1.475

Double bond: O1=C2

SMILES: O=C(CC(F)F)C[C@H](O)[SiH3]

---

atom x y z
O1 -2.095 1.279 4.379
N2 -2.358 0.351 3.628
O3 -3.137 -0.555 3.882
C4 -1.688 0.325 2.322
C5 -1.954 -0.723 1.454
C6 -1.317 -0.739 0.224
C7 -0.423 0.275 -0.134
C8 0.236 0.244 -1.479
C9 1.495 1.090 -1.775
C10 2.061 -0.104 -2.575
C11 1.026 -1.029 -1.919
N12 1.556 -1.755 -0.731
O13 1.023 -2.819 -0.455
O14 2.445 -1.224 -0.082
C15 -0.176 1.311 0.765
C16 -0.811 1.347 1.999
H17 -2.640 -1.501 1.749
H18 -1.507 -1.555 -0.460
H19 -0.514 0.416 -2.253
H20 1.340 2.024 -2.309
H21 2.081 1.268 -0.877
H22 3.101 -0.365 -2.406
H23 1.865 -0.026 -3.642
H24 0.510 -1.775 -2.511
H25 0.515 2.099 0.501
H26 -0.632 2.140 2.707

Bonds of each atom but hydrogen, with their lengths:
O1: N2 1.222
N2: O1 1.222, O3 1.222, C4 1.468
O3: N2 1.222
C4: N2 1.468, C5 1.387, C16 1.385
C5: C4 1.387, C6 1.385, H17 1.078
C6: C5 1.385, C7 1.398, H18 1.082
C7: C6 1.398, C8 1.498, C15 1.394
C8: C7 1.498, C9 1.545, C11 1.561, H19 1.091
C9: C8 1.545, C10 1.545, H20 1.087, H21 1.087
C10: C9 1.545, C11 1.535, H22 1.085, H23 1.088
C11: C8 1.561, C10 1.535, N12 1.490, H24 1.083
N12: C11 1.490, O13 1.222, O14 1.222
O13: N12 1.222
O14: N12 1.222
C15: C7 1.394, C16 1.388, H25 1.081
C16: C4 1.385, C15 1.388, H26 1.078

Double bonds: O1=N2, N12=O13
Aromatic bonds: C4:C5, C4:C16, C5:C6, C6:C7, C7:C15, C15:C16

SMILES: O=[N+]([O-])c1ccc([C@H]2CC[C@H]2[N+](=O)[O-])cc1